## Calculated conformers (gas phase, atoms numbered as in the SMILES, hydrogens last, ±0.004 eV)

### COC/C=C/C=C\SC

conformer,shape,relative energy (eV)
1,C1-O2-C3-C4 -70°; O2-C3-C4-C5 122°; C4-C5-C6-C7 176°; C6-C7-S8-C9 161°,0.000
2,C1-O2-C3-C4 70°; O2-C3-C4-C5 -122°; C4-C5-C6-C7 -179°; C6-C7-S8-C9 -178°,0.003
3,C1-O2-C3-C4 180°; O2-C3-C4-C5 0°; C4-C5-C6-C7 -180°; C6-C7-S8-C9 -179°,0.020
4,C1-O2-C3-C4 -176°; O2-C3-C4-C5 -126°; C4-C5-C6-C7 179°; C6-C7-S8-C9 178°,0.022
5,C1-O2-C3-C4 -72°; O2-C3-C4-C5 -114°; C4-C5-C6-C7 176°; C6-C7-S8-C9 165°,0.071

### COC/C=C\C=C/SC

conformer,shape,relative energy (eV)
1,C1-O2-C3-C4 71°; O2-C3-C4-C5 -121°; C4-C5-C6-C7 174°; C6-C7-S8-C9 162°,0.000
2,C1-O2-C3-C4 -73°; O2-C3-C4-C5 123°; C4-C5-C6-C7 179°; C6-C7-S8-C9 -178°,0.002
3,C1-O2-C3-C4 179°; O2-C3-C4-C5 147°; C4-C5-C6-C7 174°; C6-C7-S8-C9 168°,0.016
4,C1-O2-C3-C4 69°; O2-C3-C4-C5 28°; C4-C5-C6-C7 -178°; C6-C7-S8-C9 177°,0.035
5,C1-O2-C3-C4 -65°; O2-C3-C4-C5 -50°; C4-C5-C6-C7 -180°; C6-C7-S8-C9 175°,0.036

### FC(F)[C@@H]1C[C@@H]1OC(F)(F)F

conformer,shape,relative energy (eV)
1,F1-C2-C4-C5 -83°; C5-C6-O7-C8 85°; C6-O7-C8-F9 -65°,0.000
2,F1-C2-C4-C5 -90°; C5-C6-O7-C8 -160°; C6-O7-C8-F9 61°,0.046
3,F1-C2-C4-C5 -105°; C5-C6-O7-C8 82°; C6-O7-C8-F9 55°,0.060
4,F1-C2-C4-C5 23°; C5-C6-O7-C8 83°; C6-O7-C8-F9 55°,0.097
5,F1-C2-C4-C5 29°; C5-C6-O7-C8 -177°; C6-O7-C8-F9 176°,0.121

### C=C/C=C(/C(=O)CC=C)c1ccco1

conformer,shape,relative energy (eV)
1,C1-C2-C3-C4 174°; C3-C4-C5-O6 -15°; C4-C5-C7-C8 -55°; C5-C7-C8-C9 -107°; C3-C4-C10-C11 -44°,0.000
2,C1-C2-C3-C4 -176°; C3-C4-C5-O6 13°; C4-C5-C7-C8 175°; C5-C7-C8-C9 130°; C3-C4-C10-C11 51°,0.001
3,C1-C2-C3-C4 179°; C3-C4-C5-O6 -177°; C4-C5-C7-C8 -180°; C5-C7-C8-C9 128°; C3-C4-C10-C11 161°,0.013
4,C1-C2-C3-C4 -176°; C3-C4-C5-O6 16°; C4-C5-C7-C8 69°; C5-C7-C8-C9 21°; C3-C4-C10-C11 50°,0.034